Electron affinities of radicals, calculated (gas phase, 298.15 K, ±1.8 kJ/mol)

radical	anion	electron affinity (kJ/mol)
[O]B(O)C=C=CBr	[O-]B(O)C=C=CBr	342.7